Calculated heats of reaction (gas phase, 298.15 K, ±3 kJ/mol)

{"reaction": "FC(F)(F)OC1COC1 + ClCl (chlorine) ⇌ FC(F)(F)OC1(Cl)COC1 + Cl (hydrogen chloride)", "type": "chlorination of a saturated carbon", "delta_h_kj_per_mol": -113.8}
{"reaction": "FC(F)(F)OC1COC1 + ClCl (chlorine) ⇌ FC(F)(F)OC1COC1Cl + Cl (hydrogen chloride)", "type": "chlorination of a saturated carbon", "delta_h_kj_per_mol": -132.6}
{"reaction": "FC(F)(F)c1ccsn1 + ClCl (chlorine) ⇌ FC(F)(F)c1cc(Cl)sn1 + Cl (hydrogen chloride)", "type": "chlorination of the aromatic ring", "delta_h_kj_per_mol": -101.2}
{"reaction": "FC(F)(F)c1cnns1 + O[N+](=O)[O-] (nitric acid) ⇌ O=[N+]([O-])c1nnsc1C(F)(F)F + O (water)", "type": "nitration of the aromatic ring with nitric acid", "delta_h_kj_per_mol": -70.9}
{"reaction": "FC(F)(F)c1cnns1 + C (methane) ⇌ Cc1cnns1 + FC(F)F (fluoroform)", "type": "exchange of groups with methane", "delta_h_kj_per_mol": -3.6}
{"reaction": "FC(F)(F)c1cnsn1 + ClCl (chlorine) ⇌ FC(F)(F)c1nsnc1Cl + Cl (hydrogen chloride)", "type": "chlorination of the aromatic ring", "delta_h_kj_per_mol": -105.4}
{"reaction": "FC(F)(F)c1cnsn1 + O[N+](=O)[O-] (nitric acid) ⇌ O=[N+]([O-])c1nsnc1C(F)(F)F + O (water)", "type": "nitration of the aromatic ring with nitric acid", "delta_h_kj_per_mol": -72.3}
{"reaction": "FC(F)(F)c1conn1 + ClCl (chlorine) ⇌ FC(F)(F)c1nnoc1Cl + Cl (hydrogen chloride)", "type": "chlorination of the aromatic ring", "delta_h_kj_per_mol": -92.9}
{"reaction": "FC(F)(F)c1conn1 + C (methane) ⇌ Cc1conn1 + FC(F)F (fluoroform)", "type": "exchange of groups with methane", "delta_h_kj_per_mol": -4.3}
{"reaction": "FC(F)(F)c1csnn1 + C (methane) ⇌ Cc1csnn1 + FC(F)F (fluoroform)", "type": "exchange of groups with methane", "delta_h_kj_per_mol": -1.4}
{"reaction": "FC(F)(F)c1csnn1 + O[N+](=O)[O-] (nitric acid) ⇌ O=[N+]([O-])c1snnc1C(F)(F)F + O (water)", "type": "nitration of the aromatic ring with nitric acid", "delta_h_kj_per_mol": -55.4}
{"reaction": "FC(F)(F)c1ncns1 + O[N+](=O)[O-] (nitric acid) ⇌ O=[N+]([O-])c1nsc(C(F)(F)F)n1 + O (water)", "type": "nitration of the aromatic ring with nitric acid", "delta_h_kj_per_mol": -77.7}
{"reaction": "FC(F)(F)c1ncon1 + O[N+](=O)[O-] (nitric acid) ⇌ O=[N+]([O-])c1nc(C(F)(F)F)no1 + O (water)", "type": "nitration of the aromatic ring with nitric acid", "delta_h_kj_per_mol": -58.0}
{"reaction": "FC(F)(F)c1ncon1 + ClCl (chlorine) ⇌ FC(F)(F)c1noc(Cl)n1 + Cl (hydrogen chloride)", "type": "chlorination of the aromatic ring", "delta_h_kj_per_mol": -101.8}